Calculated isomers (gas phase, 298.15 K)

**C8H14OSi (±0.5 kcal/mol)**

| isomer | ΔH relative to the lowest isomer listed (kcal/mol) |
| --- | --- |
| C#CC[C@H]1O[C@@H]1[Si](C)(C)C | 6.8 |
| CC(=O)C/C(=C\[SiH3])C1CC1 | 0.6 |
| CC(=O)C[C@H]1C[C@H]1/C=C/[SiH3] | 0.1 |
| CC(=O)C/C=C\[C@H]1C[C@@H]1[SiH3] | 0.0 |

**C9H10N2 (±0.2 kcal/mol)**

| isomer | ΔH relative to the lowest isomer listed (kcal/mol) |
| --- | --- |
| N#CC[C@H]1CCC=C[C@H]1C#N | 0.3 |
| N#CC[C@H]1CCC=C[C@@H]1C#N | 0.0 |

**C12H10N2O3 (±0.3 kcal/mol)**

| isomer | ΔH relative to the lowest isomer listed (kcal/mol) |
| --- | --- |
| COC(=O)[C@H]1C(=O)N[C@H]1c1ccc(C#N)cc1 | 1.5 |
| COC(=O)[C@H]1C(=O)N[C@@H]1c1ccc(C#N)cc1 | 0.0 |